Calculated positions (bohr), molecules relaxed and distorted. Atoms in the order of the SMILES, hydrogens last

COC(CCCl)(OC)C(C)=O:

0.3422 hartree higher:
| atom | x (bohr) | y (bohr) | z (bohr) |
| --- | --- | --- | --- |
| C1 | -2.115 | 1.772 | 3.495 |
| O2 | -2.311 | 0.430 | 1.828 |
| C3 | -0.073 | 0.503 | -0.385 |
| C4 | 2.161 | -0.648 | 1.280 |
| C5 | 4.499 | -1.186 | -0.046 |
| Cl6 | 7.278 | -2.198 | 1.153 |
| O7 | 0.779 | 2.446 | -0.908 |
| C8 | -1.349 | 3.867 | -2.292 |
| C9 | -0.727 | -1.640 | -2.131 |
| C10 | -2.548 | -3.710 | -1.365 |
| O11 | 0.140 | -1.392 | -4.530 |
| H12 | -1.092 | 0.998 | 5.289 |
| H13 | -1.121 | 3.368 | 3.441 |
| H14 | -3.623 | 1.973 | 4.203 |
| H15 | 1.934 | -2.527 | 2.228 |
| H16 | 2.891 | 0.360 | 2.871 |
| H17 | 4.274 | -2.400 | -1.621 |
| H18 | 5.029 | 0.934 | -1.003 |
| H19 | -3.128 | 3.731 | -1.307 |
| H20 | -1.788 | 2.947 | -4.130 |
| H21 | -0.586 | 5.749 | -2.746 |
| H22 | -4.549 | -3.038 | -0.735 |
| H23 | -2.038 | -4.725 | 0.084 |
| H24 | -2.638 | -5.269 | -3.340 |

Relaxed:
| atom | x (bohr) | y (bohr) | z (bohr) |
| --- | --- | --- | --- |
| C1 | -1.905 | 1.869 | 3.751 |
| O2 | -2.174 | 0.280 | 1.603 |
| C3 | -0.054 | 0.168 | -0.001 |
| C4 | 2.294 | -0.829 | 1.363 |
| C5 | 4.569 | -1.060 | -0.361 |
| Cl6 | 7.225 | -2.167 | 1.414 |
| O7 | 0.613 | 2.532 | -0.945 |
| C8 | -1.309 | 3.791 | -2.341 |
| C9 | -0.808 | -1.709 | -2.109 |
| C10 | -2.554 | -3.834 | -1.408 |
| O11 | 0.075 | -1.473 | -4.203 |
| H12 | -0.795 | 0.957 | 5.228 |
| H13 | -1.032 | 3.664 | 3.245 |
| H14 | -3.804 | 2.205 | 4.455 |
| H15 | 1.854 | -2.652 | 2.214 |
| H16 | 2.749 | 0.486 | 2.880 |
| H17 | 4.275 | -2.404 | -1.880 |
| H18 | 5.084 | 0.756 | -1.157 |
| H19 | -3.034 | 3.965 | -1.231 |
| H20 | -1.709 | 2.805 | -4.103 |
| H21 | -0.572 | 5.660 | -2.758 |
| H22 | -4.419 | -3.071 | -0.991 |
| H23 | -1.906 | -4.774 | 0.303 |
| H24 | -2.654 | -5.160 | -2.970 |

C/C(CC(F)(F)F)=N/O:

Relaxed:
| atom | x (bohr) | y (bohr) | z (bohr) |
| --- | --- | --- | --- |
| C1 | 1.539 | -3.063 | 1.074 |
| C2 | -0.183 | -0.826 | 1.120 |
| C3 | -1.191 | 0.217 | -1.326 |
| C4 | 0.610 | 2.034 | -2.580 |
| F5 | 1.159 | 4.007 | -1.117 |
| F6 | 2.806 | 0.919 | -3.187 |
| F7 | -0.379 | 2.929 | -4.728 |
| N8 | -0.760 | 0.062 | 3.290 |
| O9 | -2.390 | 2.143 | 3.121 |
| H10 | 0.593 | -4.667 | 0.192 |
| H11 | 2.080 | -3.566 | 2.987 |
| H12 | 3.226 | -2.654 | -0.032 |
| H13 | -1.511 | -1.316 | -2.662 |
| H14 | -2.952 | 1.222 | -1.011 |
| H15 | -2.646 | 2.564 | 4.867 |

0.0323 hartree higher:
| atom | x (bohr) | y (bohr) | z (bohr) |
| --- | --- | --- | --- |
| C1 | 1.529 | -3.064 | 0.954 |
| C2 | -0.277 | -0.818 | 1.141 |
| C3 | -1.418 | 0.120 | -1.258 |
| C4 | 0.572 | 2.077 | -2.606 |
| F5 | 1.246 | 3.948 | -1.078 |
| F6 | 2.746 | 0.771 | -3.110 |
| F7 | -0.448 | 2.903 | -4.792 |
| N8 | -0.769 | 0.007 | 3.331 |
| O9 | -2.542 | 2.191 | 3.068 |
| H10 | 0.539 | -4.684 | 0.137 |
| H11 | 2.079 | -3.646 | 3.015 |
| H12 | 3.182 | -2.766 | -0.080 |
| H13 | -1.470 | -1.392 | -2.514 |
| H14 | -2.975 | 1.108 | -1.016 |
| H15 | -2.590 | 2.551 | 4.899 |

C[C@H]1NC(=O)[C@@H]1C(F)F:

0.1349 hartree higher:
| atom | x (bohr) | y (bohr) | z (bohr) |
| --- | --- | --- | --- |
| C1 | -3.657 | 1.186 | 1.217 |
| C2 | -1.256 | 0.058 | -0.320 |
| N3 | -0.474 | 1.695 | -2.463 |
| C4 | 2.149 | 1.702 | -1.367 |
| O5 | 3.803 | 2.847 | -2.341 |
| C6 | 1.277 | 0.209 | 0.525 |
| C7 | 2.742 | -2.239 | 0.798 |
| F8 | 1.745 | -3.860 | 2.542 |
| F9 | 2.531 | -3.364 | -1.178 |
| H10 | -3.795 | -0.580 | 2.635 |
| H11 | -5.436 | 1.266 | 0.000 |
| H12 | -2.993 | 2.810 | 2.006 |
| H13 | -1.740 | -1.918 | -1.394 |
| H14 | -1.326 | 2.298 | -4.286 |
| H15 | 1.411 | 0.671 | 2.493 |
| H16 | 4.711 | -2.171 | 1.093 |

Relaxed:
| atom | x (bohr) | y (bohr) | z (bohr) |
| --- | --- | --- | --- |
| C1 | -3.522 | 0.859 | 1.157 |
| C2 | -1.379 | -0.075 | -0.475 |
| N3 | -0.474 | 1.735 | -2.384 |
| C4 | 1.959 | 1.820 | -1.543 |
| O5 | 3.844 | 2.846 | -2.281 |
| C6 | 1.311 | 0.050 | 0.680 |
| C7 | 2.808 | -2.353 | 0.741 |
| F8 | 1.871 | -3.920 | 2.554 |
| F9 | 2.598 | -3.597 | -1.496 |
| H10 | -3.906 | -0.492 | 2.662 |
| H11 | -5.241 | 1.088 | 0.051 |
| H12 | -3.046 | 2.675 | 2.002 |
| H13 | -1.792 | -1.919 | -1.289 |
| H14 | -1.240 | 2.361 | -4.009 |
| H15 | 1.400 | 0.973 | 2.515 |
| H16 | 4.807 | -2.052 | 1.113 |

O=C(/C=C/[C@H](O)B(O)O)CCO:

Relaxed:
| atom | x (bohr) | y (bohr) | z (bohr) |
| --- | --- | --- | --- |
| O1 | 3.943 | -2.258 | -1.120 |
| C2 | 2.942 | -1.162 | 0.633 |
| C3 | 0.425 | 0.055 | 0.391 |
| C4 | -0.867 | -0.045 | -1.777 |
| C5 | -3.372 | 1.178 | -2.206 |
| O6 | -5.069 | -0.505 | -3.491 |
| B7 | -3.138 | 3.612 | -3.964 |
| O8 | -1.769 | 5.608 | -3.123 |
| O9 | -4.300 | 3.665 | -6.242 |
| C10 | 4.201 | -1.007 | 3.191 |
| C11 | 2.711 | -2.439 | 5.196 |
| O12 | 2.161 | -4.948 | 4.453 |
| H13 | -0.339 | 1.035 | 2.019 |
| H14 | -0.039 | -1.055 | -3.358 |
| H15 | -4.172 | 1.748 | -0.384 |
| H16 | -5.161 | -2.060 | -2.566 |
| H17 | -1.748 | 6.972 | -4.317 |
| H18 | -5.198 | 2.106 | -6.513 |
| H19 | 4.360 | 0.973 | 3.759 |
| H20 | 6.098 | -1.787 | 3.006 |
| H21 | 3.751 | -2.399 | 6.980 |
| H22 | 0.885 | -1.550 | 5.523 |
| H23 | 3.701 | -5.741 | 3.914 |

0.0184 hartree higher:
| atom | x (bohr) | y (bohr) | z (bohr) |
| --- | --- | --- | --- |
| O1 | 3.943 | -2.258 | -1.120 |
| C2 | 2.942 | -1.162 | 0.633 |
| C3 | 0.425 | 0.055 | 0.391 |
| C4 | -0.867 | -0.045 | -1.777 |
| C5 | -3.372 | 1.178 | -2.206 |
| O6 | -5.069 | -0.505 | -3.491 |
| B7 | -3.138 | 3.612 | -3.964 |
| O8 | -1.769 | 5.608 | -3.123 |
| O9 | -4.300 | 3.665 | -6.242 |
| C10 | 4.201 | -1.007 | 3.191 |
| C11 | 2.711 | -2.439 | 5.196 |
| O12 | 2.161 | -4.948 | 4.453 |
| H13 | -0.339 | 1.035 | 2.019 |
| H14 | -0.039 | -1.055 | -3.358 |
| H15 | -4.332 | 1.862 | -0.019 |
| H16 | -5.161 | -2.060 | -2.566 |
| H17 | -1.748 | 6.972 | -4.317 |
| H18 | -5.198 | 2.106 | -6.513 |
| H19 | 4.360 | 0.973 | 3.759 |
| H20 | 6.098 | -1.787 | 3.006 |
| H21 | 3.751 | -2.399 | 6.980 |
| H22 | 0.885 | -1.550 | 5.523 |
| H23 | 3.701 | -5.741 | 3.914 |